Computed geometry and vibrations (isolated molecules, Å, at the energy minimum)

O=C(O)[C@@H]1C[C@@H]1Cc1cc(C(F)(F)F)nnn1, C9H8F3N3O2:

Frequencies (harmonic, cm-1): 16, 24, 32, 61, 88, 128, 137, 194, 218, 234, 296, 303, 336, 363, 383, 430, 451, 473, 530, 589, 607, 620, 652, 696, 706, 758, 792, 797, 820, 833, 874, 911, 924, 945, 982, 1000, 1014, 1028, 1080, 1104, 1120, 1141, 1153, 1170, 1200, 1223, 1226, 1228, 1254, 1288, 1317, 1333, 1384, 1422, 1440, 1460, 1482, 1502, 1568, 1636, 1791, 3070, 3139, 3150, 3180, 3215, 3224, 3250, 3767
Zero-point energy: 4.759 eV
Entropy at 298.15 K (vibrations below 60 cm^-1 counted as 60): 513.9 J/(mol K)
Rotational constants (GHz): 0.786, 0.306, 0.252

25
C9H8F3N3O2
C 2.25 -2.28 1.94
H -2.70 2.62 -1.86
N 3.11 -0.28 0.94
C 1.05 0.04 -0.77
C 1.03 -1.06 0.09
H -1.85 2.39 0.49
C -0.05 0.34 -1.73
C 2.11 -1.15 0.93
N 3.08 0.74 0.10
H 0.21 -1.76 0.09
F 2.40 -1.80 3.17
H -2.39 -0.46 2.24
F 3.31 -3.03 1.66
F 1.17 -3.06 1.93
N 2.07 0.90 -0.74
O -2.19 -0.84 0.02
C -0.83 1.56 -1.30
H -0.26 2.48 -1.33
H 0.39 0.54 -2.71
C -2.09 0.24 0.54
O -2.22 0.41 1.87
H -2.77 0.80 -2.00
C -2.29 1.67 -1.58
H -0.71 -0.52 -1.82
C -1.82 1.52 -0.15

O=C(O)[C@@H]1C[C@@]2(S)C[C@@H](O[C@@H]3CCC[C@@H](O)CC3)N[C@H]12, C14H23NO4S:

Frequencies (harmonic, cm-1): 18, 27, 41, 59, 69, 99, 111, 138, 153, 191, 209, 236, 245, 260, 273, 279, 287, 301, 334, 354, 380, 400, 420, 447, 484, 516, 532, 553, 568, 579, 591, 614, 664, 682, 704, 753, 780, 792, 828, 835, 848, 856, 862, 879, 909, 922, 942, 952, 960, 987, 1012, 1032, 1037, 1050, 1060, 1076, 1079, 1082, 1089, 1121, 1124, 1140, 1157, 1170, 1185, 1191, 1200, 1216, 1229, 1245, 1248, 1252, 1255, 1274, 1296, 1308, 1308, 1322, 1329, 1344, 1351, 1356, 1363, 1370, 1383, 1388, 1407, 1412, 1421, 1428, 1449, 1468, 1489, 1490, 1491, 1492, 1495, 1506, 1510, 1804, 2698, 2974, 3007, 3008, 3013, 3029, 3034, 3040, 3042, 3043, 3058, 3066, 3076, 3077, 3086, 3087, 3094, 3113, 3134, 3162, 3512, 3770, 3836
Zero-point energy: 10.005 eV
Entropy at 298.15 K (vibrations below 60 cm^-1 counted as 60): 597.7 J/(mol K)
Rotational constants (GHz): 0.841, 0.125, 0.118

43
C14H23NO4S
H 2.45 -0.77 -4.32
O 0.69 -0.69 -0.18
C -0.76 0.33 2.36
C -0.28 0.85 -1.80
C -1.34 1.81 4.39
H -2.25 0.38 -2.50
C 0.35 -0.75 -4.52
H -0.19 -0.71 -6.39
H 0.02 1.71 -2.40
C -1.69 0.62 3.55
N 0.12 1.01 1.43
C 1.01 -0.13 1.07
H 2.66 -0.98 -2.01
O -1.77 1.68 5.66
C -0.91 -0.01 -4.12
H -0.77 1.24 -0.91
H 2.04 0.24 1.05
O 0.62 -0.55 -5.91
C 1.63 -0.80 -2.33
H -1.35 -0.36 1.75
H 1.70 0.90 -1.00
H 1.73 0.76 -3.86
H -1.08 -0.90 5.15
C 0.98 0.13 -1.31
H 0.66 1.72 1.91
H 1.12 -1.76 -2.26
H 1.79 -1.74 2.39
H -2.75 0.69 3.32
H -0.82 1.03 -4.46
H 0.21 -2.07 1.65
H 1.81 -0.69 4.81
H -1.84 -1.58 3.68
O -0.82 2.81 3.98
H -1.54 2.50 6.11
C -1.20 -0.79 4.08
C 0.09 -0.58 3.22
H 0.21 -1.82 -4.33
C -1.24 -0.01 -2.62
C 0.83 -1.31 2.12
H -1.26 -1.04 -2.23
S 1.30 0.39 4.21
H -1.75 -0.45 -4.67
C 1.61 -0.32 -3.78

O=C(O)[C@@H]1C[C@@]2(S)C[C@@H](O[C@H]3CCC[C@@H](O)CC3)N[C@@H]12, C14H23NO4S:

Frequencies (harmonic, cm-1): 19, 27, 34, 46, 56, 89, 110, 141, 155, 176, 189, 235, 248, 283, 299, 306, 317, 322, 339, 370, 375, 387, 405, 423, 447, 482, 487, 509, 550, 605, 606, 619, 645, 705, 761, 764, 802, 809, 827, 844, 864, 865, 885, 913, 919, 931, 955, 970, 981, 983, 1001, 1023, 1033, 1044, 1058, 1068, 1081, 1095, 1099, 1107, 1140, 1144, 1148, 1167, 1180, 1182, 1187, 1224, 1225, 1235, 1245, 1252, 1267, 1279, 1284, 1289, 1310, 1314, 1338, 1340, 1349, 1363, 1376, 1383, 1391, 1392, 1405, 1408, 1418, 1423, 1444, 1457, 1468, 1479, 1487, 1492, 1498, 1505, 1513, 1796, 2685, 2956, 2994, 3024, 3029, 3032, 3035, 3044, 3046, 3064, 3068, 3080, 3082, 3084, 3088, 3092, 3094, 3133, 3138, 3156, 3568, 3763, 3837
Zero-point energy: 10.017 eV
Entropy at 298.15 K (vibrations below 60 cm^-1 counted as 60): 599.2 J/(mol K)
Rotational constants (GHz): 0.551, 0.155, 0.138

43
C14H23NO4S
H 1.29 -2.83 2.44
H 0.91 2.75 -2.13
H 0.35 -0.54 -3.99
O -0.90 -0.11 0.34
S -1.07 -2.89 4.23
H 1.06 0.34 -1.54
H 0.97 -1.94 0.05
C -1.75 -1.80 1.82
O 1.82 1.56 -3.98
C 0.11 2.73 -2.88
H -2.19 -2.80 1.76
H 0.21 3.66 -3.44
C -0.66 -1.77 2.89
H -1.54 3.68 -1.90
H -2.01 2.29 -2.83
C -1.04 0.36 -1.00
C 0.40 1.58 -3.83
H -1.51 -1.95 -0.36
H 1.38 0.08 1.72
H 0.01 -2.60 4.98
C 1.17 -0.58 2.55
H 4.22 -0.62 3.47
N 0.26 -2.19 0.73
C 0.12 -0.10 -1.89
O 2.32 -1.10 4.60
C 0.66 -2.01 2.10
C 2.35 -0.72 3.45
H -1.19 0.16 -3.58
H -0.76 0.45 2.87
H -0.04 -0.23 4.36
C -1.23 2.67 -2.16
C -1.19 1.86 -0.87
O 3.51 -0.44 2.83
H -1.96 -0.06 -1.43
C -0.12 0.22 -3.36
H 2.04 0.95 -4.68
C -0.16 -0.35 3.29
H -2.10 2.04 -0.29
H -2.53 -1.07 1.99
C -1.00 -1.52 0.51
H -0.06 1.80 -4.80
H -0.36 2.22 -0.26
H 0.22 -1.18 -1.79

O=C(O)[C@@H]1C[C@@]2(S)C[C@@H](O[C@H]3CCC[C@H](O)CC3)N[C@H]12, C14H23NO4S:

Frequencies (harmonic, cm-1): 23, 33, 37, 76, 78, 100, 112, 120, 143, 177, 225, 241, 247, 265, 270, 300, 307, 319, 336, 344, 386, 400, 431, 442, 469, 508, 525, 544, 562, 582, 594, 624, 654, 680, 700, 742, 777, 785, 827, 835, 846, 855, 886, 899, 907, 918, 932, 953, 956, 973, 1012, 1038, 1046, 1050, 1053, 1066, 1071, 1083, 1095, 1117, 1143, 1149, 1159, 1169, 1190, 1194, 1196, 1220, 1231, 1242, 1243, 1256, 1262, 1275, 1289, 1308, 1313, 1321, 1329, 1341, 1350, 1354, 1360, 1370, 1391, 1392, 1404, 1416, 1418, 1429, 1447, 1470, 1489, 1490, 1491, 1493, 1494, 1504, 1513, 1808, 2692, 2984, 3010, 3017, 3023, 3027, 3029, 3031, 3033, 3043, 3071, 3072, 3074, 3078, 3081, 3086, 3088, 3094, 3139, 3153, 3511, 3771, 3838
Zero-point energy: 10.008 eV
Entropy at 298.15 K (vibrations below 60 cm^-1 counted as 60): 595.4 J/(mol K)
Rotational constants (GHz): 0.817, 0.120, 0.116

43
C14H23NO4S
C 1.92 -1.45 -0.07
H 0.48 -2.06 -2.35
H 2.20 -0.77 0.74
H 1.63 -3.24 1.13
H 0.58 2.47 0.75
C -0.68 2.25 -1.30
H 0.72 -5.30 -0.46
C -0.49 2.48 0.98
C 2.26 -2.88 0.32
C 0.83 -4.45 -1.13
C 0.47 -1.17 -0.40
H -1.86 1.00 1.21
H -3.23 2.04 -0.36
C -0.62 4.51 0.49
H 3.28 -2.89 0.70
H -0.62 -3.45 0.11
H 0.36 2.40 -1.57
O 3.06 -4.98 -0.65
C -1.12 3.19 -0.20
C -0.77 0.86 -0.55
H 0.17 3.94 2.54
H 0.40 4.76 0.21
S -2.93 3.33 -0.15
H -3.15 5.03 3.36
C 2.21 -3.85 -0.86
H 2.55 -3.31 -1.75
H 2.52 -1.16 -0.94
O -2.37 5.07 2.79
H 3.96 -4.66 -0.59
H -1.26 5.38 0.40
H 0.84 -4.85 -2.14
H -1.63 0.26 -0.88
C -0.35 -3.51 -0.94
C -1.92 3.81 2.67
H -1.30 2.26 -2.20
C -0.66 3.73 1.86
H -1.21 -3.95 -1.44
O 0.43 0.19 -0.84
H -0.12 -1.25 0.52
O -2.42 2.88 3.24
C -0.14 -2.08 -1.46
H -1.11 -1.66 -1.74
N -0.90 1.09 0.92